Distorted molecules: calculated positions (Å), displacements from the relaxed shape (Å), forces (kJ/mol/Å, ±0.9) and work on the way back, half of force times distance (kJ/mol); atoms in the order of the SMILES, hydrogens last

# COc1ccc(CC(=O)[C@H](O)[S@](C)=O)cc1

Positions:
C1 1.301 -4.711 -0.587
O2 1.979 -3.845 -0.060
C3 1.400 -2.679 0.313
C4 2.292 -1.614 0.805
C5 1.684 -0.349 1.193
C6 0.346 0.072 0.963
C7 -0.226 1.228 1.313
C8 0.192 2.173 0.360
O9 0.805 3.316 0.583
C10 -0.295 2.060 -1.127
O11 0.089 2.915 -2.101
S12 -2.318 2.122 -1.329
C13 -2.360 3.671 -0.467
O14 -2.788 1.135 -0.309
C15 -0.500 -1.223 0.317
C16 0.093 -2.491 0.061
H17 0.428 -5.219 0.179
H18 1.914 -5.593 -0.785
H19 0.722 -4.517 -1.485
H20 3.269 -1.889 0.828
H21 2.326 0.339 1.580
H22 0.037 1.697 2.148
H23 -1.358 1.190 1.286
H24 -0.217 0.947 -1.585
H25 0.610 3.542 -1.449
H26 -2.125 3.423 0.740
H27 -1.666 4.497 -0.906
H28 -3.441 3.983 -0.556
H29 -1.573 -0.974 0.307
H30 -0.610 -3.142 -0.156

Displacements:
C1 0.065 0.133 -0.042
O2 -0.056 -0.031 -0.066
C3 -0.013 -0.039 0.023
C4 0.065 0.023 -0.016
C5 -0.001 0.058 0.047
C6 0.021 0.221 0.009
C7 0.022 0.019 0.022
C8 0.084 -0.052 0.116
O9 0.054 0.083 0.113
C10 0.083 0.051 0.050
O11 -0.077 -0.034 -0.062
S12 -0.087 -0.038 -0.035
C13 0.030 -0.059 -0.033
O14 0.051 0.012 0.112
C15 -0.025 -0.072 -0.106
C16 0.036 -0.094 -0.028
H17 -0.020 -0.074 0.032
H18 0.009 0.087 -0.068
H19 -0.067 0.016 0.005
H20 -0.008 -0.042 -0.143
H21 0.002 -0.025 0.021
H22 -0.088 0.121 -0.097
H23 -0.019 0.052 -0.034
H24 -0.029 -0.040 -0.076
H25 -0.035 -0.024 0.013
H26 0.015 -0.178 0.123
H27 0.074 0.035 0.003
H28 -0.012 -0.046 -0.019
H29 -0.047 -0.017 0.052
H30 -0.017 0.015 0.160

Forces:
C1 -683.0 -936.9 -168.8
O2 568.0 684.8 401.8
C3 344.6 198.3 35.3
C4 -614.5 -29.8 -69.6
C5 -113.7 -208.9 -183.1
C6 231.4 -1265.3 -268.8
C7 -488.7 292.2 -44.0
C8 129.5 762.2 -432.7
O9 -197.5 -444.7 -60.7
C10 -202.8 -511.9 -138.0
O11 262.7 274.3 280.4
S12 233.0 -57.1 191.9
C13 -33.5 147.2 222.8
O14 -71.2 1.0 -55.2
C15 213.2 356.4 232.5
C16 -91.8 599.9 169.6
H17 172.6 119.2 -154.9
H18 4.3 6.8 -20.6
H19 1.4 64.0 -36.7
H20 266.0 -12.4 47.2
H21 178.0 186.7 116.3
H22 121.8 105.5 411.3
H23 92.6 -2.9 -17.4
H24 15.3 213.4 147.5
H25 -79.6 -56.2 -207.0
H26 -56.5 78.7 -328.0
H27 -115.4 -158.1 75.0
H28 112.0 5.6 33.1
H29 49.1 -61.3 -46.1
H30 -247.5 -350.5 -133.3

Work:
C1 81.0
O2 39.8
C3 5.7
C4 19.8
C5 10.3
C6 138.6
C7 3.1
C8 39.5
O9 27.2
C10 24.9
O11 23.5
S12 12.4
C13 8.5
O14 4.9
C15 27.8
C16 32.2
H17 8.6
H18 -1.0
H19 -0.4
H20 4.2
H21 0.9
H22 18.9
H23 0.7
H24 10.1
H25 -0.7
H26 27.6
H27 6.9
H28 1.1
H29 1.8
H30 11.2

Sum of the work: 589.1 kJ/mol. Energy above the relaxed shape: 610.2 kJ/mol

# O=CCC(=S)OCCO

Positions:
O1 0.513 -2.004 0.498
C2 0.244 -1.950 1.628
C3 0.170 -0.348 2.120
C4 0.109 0.655 1.137
S5 1.585 1.705 0.836
O6 -1.013 0.590 0.255
C7 -0.933 1.088 -1.176
C8 -0.006 0.426 -2.140
O9 -0.488 -0.874 -2.108
H10 0.425 -2.512 2.259
H11 0.908 -0.091 2.842
H12 -0.789 -0.338 2.507
H13 -1.935 0.995 -1.404
H14 -0.619 2.066 -0.865
H15 -0.199 0.873 -3.068
H16 0.875 0.553 -1.843
H17 -0.137 -1.441 -1.327

Displacements:
O1 -0.053 0.057 0.074
C2 -0.203 -0.197 0.044
C3 -0.034 0.001 0.030
C4 -0.157 -0.012 0.149
S5 0.098 -0.026 0.027
O6 -0.221 0.076 0.049
C7 -0.091 -0.109 -0.113
C8 -0.006 -0.026 -0.063
O9 -0.082 0.017 0.102
H10 -0.092 0.006 -0.115
H11 -0.032 0.036 -0.019
H12 -0.003 0.007 -0.048
H13 -0.043 -0.167 -0.067
H14 -0.114 -0.159 0.072
H15 -0.065 -0.059 -0.022
H16 -0.180 0.029 -0.037
H17 -0.013 -0.084 0.089

Forces:
O1 10.9 -237.0 -399.5
C2 -91.9 1439.3 -767.1
C3 -78.0 -267.3 98.1
C4 211.3 306.0 -580.9
S5 -355.0 -213.8 56.4
O6 265.3 -143.2 170.9
C7 169.0 215.6 315.0
C8 -742.2 -133.1 98.5
O9 92.0 -358.6 47.6
H10 206.5 -1014.7 1056.2
H11 47.2 -22.2 64.6
H12 -208.5 10.5 172.5
H13 -177.6 1.2 -87.5
H14 -11.8 116.0 -108.2
H15 -10.4 36.6 -144.9
H16 732.7 67.8 197.6
H17 -59.5 196.7 -189.1

Work:
O1 21.8
C2 149.3
C3 -2.7
C4 61.7
S5 13.9
O6 30.6
C7 37.2
C8 -0.9
O9 4.4
H10 73.3
H11 1.8
H12 3.8
H13 -6.6
H14 12.4
H15 -0.9
H16 68.6
H17 16.3

Sum of the work: 484.1 kJ/mol. Energy above the relaxed shape: 470.8 kJ/mol